A relaxed molecule, calculated positions (Å). Atoms in the order of the SMILES, hydrogens last

# OC/C(CCl)=N\O

atom	x (Å)	y (Å)	z (Å)
O1	-1.263	-1.601	-0.251
C2	-0.746	-0.639	0.642
C3	0.350	0.197	0.033
C4	0.618	0.143	-1.429
Cl5	-0.794	0.796	-2.333
N6	1.096	0.991	0.700
O7	0.753	0.961	2.059
H8	-1.758	-1.142	-0.934
H9	-0.339	-1.180	1.494
H10	-1.524	0.024	1.029
H11	1.475	0.757	-1.679
H12	0.748	-0.878	-1.774
H13	1.385	1.571	2.444

Double bond: C3=N6